**Reaction enthalpies from bond strengths, computed (gas phase, 298.15 K, bond dissociation enthalpies in kcal/mol, ±0.4 kcal/mol)**

CC(=O)CCCl + hydrogen bromide (Br) → CC(=O)CBr + chloromethane (CCl); broken C-C in CC(=O)CCCl 82.9, Br-H in hydrogen bromide (Br) 87.2; formed C-Br in CC(=O)CBr 62.5, C-H in chloromethane (CCl) 99.1; ΔH 170.1 - 161.6 = 8.5 kcal/mol